# Vibrations (calculated, gas phase, harmonic)

## CCOc1cc(Cl)[nH]n1, C5H7ClN2O

Frequencies (harmonic, cm-1): 58, 90, 135, 192, 256, 278, 331, 333, 420, 442, 555, 650, 703, 766, 778, 820, 918, 996, 1007, 1079, 1137, 1153, 1188, 1192, 1278, 1306, 1396, 1423, 1433, 1494, 1503, 1509, 1525, 1539, 1596, 3049, 3052, 3092, 3133, 3139, 3295, 3699
Zero-point energy: 322.6 kJ/mol
Entropy at 298.15 K (vibrations below 60 cm^-1 counted as 60): 391.5 J/(mol K)
Rotational constants (GHz): 6.553, 0.577, 0.534

## CCOc1cc(Cl)c(NO)nc1OCC, C9H13ClN2O3

Frequencies (harmonic, cm-1): 43, 52, 89, 97, 100, 110, 126, 138, 172, 210, 250, 253, 260, 291, 306, 318, 341, 354, 365, 452, 480, 501, 571, 621, 686, 709, 759, 786, 821, 837, 854, 886, 887, 929, 953, 1043, 1068, 1091, 1094, 1146, 1150, 1188, 1189, 1242, 1260, 1289, 1303, 1312, 1360, 1394, 1403, 1408, 1426, 1430, 1439, 1493, 1494, 1503, 1508, 1510, 1515, 1529, 1536, 1637, 1649, 3012, 3052, 3055, 3055, 3056, 3098, 3133, 3136, 3140, 3144, 3228, 3533, 3817
Zero-point energy: 584.2 kJ/mol
Entropy at 298.15 K (vibrations below 60 cm^-1 counted as 60): 532.4 J/(mol K)
Rotational constants (GHz): 0.607, 0.372, 0.236

## CCOc1cc(Cl)cc(NO)c1S(N)(=O)=O, C8H11ClN2O4S

Frequencies (harmonic, cm-1): 41, 52, 72, 94, 110, 134, 167, 188, 209, 236, 246, 256, 285, 289, 309, 324, 346, 354, 398, 422, 473, 484, 516, 561, 571, 601, 622, 636, 688, 720, 755, 797, 823, 847, 875, 881, 896, 947, 1023, 1064, 1085, 1110, 1118, 1133, 1144, 1184, 1196, 1234, 1307, 1312, 1336, 1392, 1400, 1406, 1430, 1441, 1468, 1494, 1509, 1522, 1531, 1594, 1617, 1634, 3040, 3050, 3097, 3133, 3139, 3225, 3248, 3510, 3530, 3631, 3815
Zero-point energy: 528.3 kJ/mol
Entropy at 298.15 K (vibrations below 60 cm^-1 counted as 60): 534.2 J/(mol K)
Rotational constants (GHz): 0.532, 0.361, 0.230